# Heats of reaction, computed (isolated molecules, 298.15 K, machine-learned potential, ±4 kJ/mol)

reaction                                                                                                            reaction enthalpy (kJ/mol)
O=C(CC1NC(O)CCS1)C1CCc2cnccc21 -> O=C1CCSC(CC(=O)C2CCc3cnccc32)N1 + [H][H]                                          24.2
O=C(CC1NC(O)CCS1)C1CCc2cnccc21 + ClCl -> O=C(CC1NC(O)CCS1)C1(Cl)CCc2cnccc21 + Cl                                    -122.2
O=C(CC1NC(O)CCS1)C1CCc2cnccc21 + C -> CCC1NC(O)CCS1 + O=CC1CCc2cnccc21                                              38.6
O=C(CC1NCCN1)C1CCC2CNCOC21 + [H][H] -> OC(CC1NCCN1)C1CCC2CNCOC21                                                    -74.0
O=C(CC1NCCN1)C1CCC2CNCOC21 + CN -> CN=C(CC1NCCN1)C1CCC2CNCOC21 + O                                                  3.9
O=C(CC1NCCN1)C1CCC2CNCOC21 + ClCl -> O=C(CC1NCCN1)C1CCC2C(Cl)NCOC12 + Cl                                            -144.7
O=C(CC1NCCN1)C1CCC2CNCOC21 + ClCl -> O=C(CC1(Cl)NCCN1)C1CCC2CNCOC21 + Cl                                            -166.6
O=C(CCC(Oc1cncs1)c1nnc(F)[nH]1)c1ccccc1 + C#N -> N#CC(O)(CCC(Oc1cncs1)c1nnc(F)[nH]1)c1ccccc1                        -36.9
O=C(CCC(Oc1cncs1)c1nnc(F)[nH]1)c1ccccc1 + O -> OC(O)(CCC(Oc1cncs1)c1nnc(F)[nH]1)c1ccccc1                            -8.1
O=C(CCC(Oc1cncs1)c1nnc(F)[nH]1)c1ccccc1 + [H][H] -> OC(CCC(Oc1cncs1)c1nnc(F)[nH]1)c1ccccc1                          -56.9
O=C(CCC(Oc1cncs1)c1nnc(F)[nH]1)c1ccccc1 + O[N+](=O)[O-] -> O=C(CCC(Oc1cncs1)c1nnc(F)[nH]1)c1ccccc1[N+](=O)[O-] + O  -104.8
O=C(CCCO)c1cccnn1 -> C=CCC(=O)c1cccnn1 + O                                                                          48.4
O=C(CCCO)c1cccnn1 + O -> OCCCC(O)(O)c1cccnn1                                                                        -23.7
O=C(CCCO)c1cccnn1 + ClCl -> O=C(CC(Cl)CO)c1cccnn1 + Cl                                                              -124.1
O=C(CCCO)c1cccnn1 + ClCl -> O=C(CCCO)c1cc(Cl)cnn1 + Cl                                                              -109.8
O=C(CCNc1ncn[nH]1)N1CCCCC1 + ClCl -> O=C(CCNc1nc(Cl)n[nH]1)N1CCCCC1 + Cl                                            -112.9
O=C(CCNc1ncn[nH]1)N1CCCCC1 + C -> CCC(=O)N1CCCCC1 + CNc1ncn[nH]1                                                    38.6
O=C(CCNc1ncn[nH]1)N1CCCCC1 + ClCl -> O=C(CC(Cl)Nc1ncn[nH]1)N1CCCCC1 + Cl                                            -129.6
O=C(CCNc1ncn[nH]1)N1CCCCC1 + ClCl -> O=C(CCNc1ncn[nH]1)N1CCCCC1Cl + Cl                                              -138.2
O=C(CCO)C1(C(F)F)CNC1 + C -> CC(=O)C1(C(F)F)CNC1 + CCO                                                              17.8
O=C(CCO)C1(C(F)F)CNC1 -> C=CC(=O)C1(C(F)F)CNC1 + O                                                                  42.2
O=C(CCO)C1(C(F)F)CNC1 + CO -> COC(O)(CCO)C1(C(F)F)CNC1                                                              -32.7
O=C(CCO)C1(C(F)F)CNC1 + C#N -> N#CC(O)(CCO)C1(C(F)F)CNC1                                                            -45.8
O=C(CCOC1CCC2CCCCC2CCO1)c1ccccc1 + ClCl -> O=C(CCOC1CCC2CCCCC2CCO1)c1ccc(Cl)cc1 + Cl                                -115.3
O=C(CCOC1CCC2CCCCC2CCO1)c1ccccc1 + NO -> ON=C(CCOC1CCC2CCCCC2CCO1)c1ccccc1 + O                                      -29.5
O=C(CCOC1CCC2CCCCC2CCO1)c1ccccc1 + [H][H] -> OC(CCOC1CCC2CCCCC2CCO1)c1ccccc1                                        -40.3
O=C(CCOC1CCC2CCCCC2CCO1)c1ccccc1 + C -> CC(=O)c1ccccc1 + CCOC1CCC2CCCCC2CCO1                                        28.9